# Heats of reaction (computed, gas phase, 298.15 K, ±0.019 to 0.05 eV)

| reaction | reaction enthalpy (eV) | Gibbs energy of reaction (eV) |
| --- | --- | --- |
| O=NOC1CCCC1CCCl ⇌ C=CC1CCCC1ON=O + Cl | 0.632 | 0.171 |
| CCc1ccc2c(C#N)cccc2c1 + O=C(O)CCc1ccccc1 ⇌ N#Cc1cccc2cc(CC(Cc3ccccc3)C(=O)O)ccc12 + C | -0.211 | -0.048 |
| O=CCNc1cccc(Br)c1 + [H][H] ⇌ OCCNc1cccc(Br)c1 | -0.760 | -0.386 |
| CCOc1nccc(Cl)n1 + Cl ⇌ CCOc1ncccn1 + ClCl | 1.342 | 1.321 |
| CC(N)C#N + Br ⇌ CC(Br)C#N + N | -0.011 | -0.037 |
| CC(=O)O + COCC(C)O ⇌ COCC(C)OC(C)=O + O | -0.061 | -0.016 |
| CNC(=O)c1ccccc1C(C)(C)C + O ⇌ CC(C)(C)c1ccccc1C(=O)O + CN | 0.371 | 0.345 |
| CS(=O)(=O)c1cnc([N+](=O)[O-])c(C2CC2)c1 + O ⇌ CS(=O)(=O)c1cncc(C2CC2)c1 + O[N+](=O)[O-] | 1.092 | 1.042 |
| COC(O)C1CCC(=O)C(S)C1 ⇌ O=CC1CCC(=O)C(S)C1 + CO | 0.469 | -0.073 |
| BrC(=Cc1ccco1)C(Br)c1cccs1 ⇌ C(=Cc1ccco1)=Cc1cccs1 + BrBr | 1.435 | 0.910 |
| C#CC1CN(Cc2ccccc2)C(=O)C1Cl + Cl ⇌ C#CC1CC(=O)N(Cc2ccccc2)C1 + ClCl | 1.155 | 1.122 |
| NCc1cccc2ccc(C(Br)CBr)cc12 ⇌ C=Cc1ccc2cccc(CN)c2c1 + BrBr | 1.159 | 0.639 |